**Bond lengths and angles of CC(=O)N1CC[C@H]2C[C@H]([N+](=O)[O-])[C@H](C(=O)OCCO)CC[C@]21C, computed (gas phase, atoms numbered as in the SMILES, hydrogens last)**

| bond | length (Å) |
| --- | --- |
| C1-C2 | 1.512 |
| C2=O3 | 1.223 |
| C2-N4 | 1.360 |
| N4-C5 | 1.463 |
| C5-C6 | 1.522 |
| C6-C7 | 1.530 |
| C7-C8 | 1.533 |
| C8-C9 | 1.527 |
| C9-N10 | 1.513 |
| N10=O11 | 1.227 |
| N10-O12 | 1.216 |
| C9-C13 | 1.523 |
| C13-C14 | 1.522 |
| C14=O15 | 1.202 |
| C14-O16 | 1.343 |
| O16-C17 | 1.442 |
| C17-C18 | 1.513 |
| C18-O19 | 1.413 |
| C13-C20 | 1.528 |
| C20-C21 | 1.530 |
| C21-C22 | 1.533 |
| C22-C23 | 1.529 |
| C22-N4 | 1.484 |
| C22-C7 | 1.546 |

| angle | value (degrees) |
| --- | --- |
| C1-C2-O3 | 121.2 |
| C1-C2-N4 | 116.1 |
| O3-C2-N4 | 122.7 |
| C2-N4-C5 | 123.6 |
| C2-N4-C22 | 122.9 |
| C5-N4-C22 | 112.9 |
| N4-C5-C6 | 103.0 |
| C5-C6-C7 | 103.2 |
| C6-C7-C8 | 110.1 |
| C6-C7-C22 | 102.8 |
| C8-C7-C22 | 114.4 |
| C7-C8-C9 | 115.5 |
| C8-C9-N10 | 107.0 |
| C8-C9-C13 | 116.2 |